Calculated positions (bohr), a relaxed molecule. Atoms in the order of the SMILES, hydrogens last

## C#CC[C@H](C=C)OC/C=C/C1CC1

C1: at (-3.211, 4.091, 6.463)
C2: at (-3.796, 2.323, 5.152)
C3: at (-4.451, 0.189, 3.535)
C4: at (-3.017, 0.230, 1.029)
C5: at (-3.753, 2.435, -0.583)
C6: at (-2.151, 4.242, -1.290)
O7: at (-3.635, -2.102, -0.148)
C8: at (-2.244, -2.588, -2.400)
C9: at (0.523, -2.903, -1.916)
C10: at (2.285, -1.477, -3.017)
C11: at (5.041, -1.655, -2.581)
C12: at (6.238, 0.008, -0.596)
C13: at (6.096, -2.805, -0.219)
H14: at (-2.711, 5.648, 7.627)
H15: at (-6.476, 0.188, 3.144)
H16: at (-4.011, -1.582, 4.488)
H17: at (-0.986, 0.321, 1.416)
H18: at (-5.721, 2.500, -1.159)
H19: at (-2.757, 5.830, -2.420)
H20: at (-0.186, 4.178, -0.726)
H21: at (-3.059, -4.327, -3.144)
H22: at (-2.547, -1.082, -3.782)
H23: at (1.060, -4.371, -0.588)
H24: at (1.676, -0.025, -4.335)
H25: at (6.161, -1.901, -4.275)
H26: at (4.976, 1.160, 0.521)
H27: at (8.051, 0.847, -1.003)
H28: at (4.782, -3.497, 1.179)
H29: at (7.823, -3.878, -0.375)

Bonds of each atom but hydrogen, with their lengths:
C1: C2 2.277, H14 2.007
C2: C1 2.277, C3 2.756
C3: C2 2.756, C4 2.888, H15 2.062, H16 2.059
C4: C3 2.888, C5 2.829, O7 2.684, H17 2.070
C5: C4 2.829, C6 2.516, H18 2.052
C6: C5 2.516, H19 2.041, H20 2.045
O7: C4 2.684, C8 2.691
C8: O7 2.691, C9 2.827, H21 2.060, H22 2.066
C9: C8 2.827, C10 2.520, H23 2.051
C10: C9 2.520, C11 2.796, H24 2.053
C11: C10 2.796, C12 2.853, C13 2.831, H25 2.046
C12: C11 2.853, C13 2.842, H26 2.041, H27 2.039
C13: C11 2.831, C12 2.842, H28 2.040, H29 2.039

Double bonds: C5=C6, C9=C10
Triple bond: C1#C2